## Geometry (computed, isolated molecules, Å, at the energy minimum)

49
C17H26N4O2
H 4.2888 -2.1884 1.9649
C -1.1880 0.3642 -0.1745
O -1.9956 -0.6870 2.1141
C -2.8211 2.3362 -0.4170
C 0.4859 -0.5352 -3.4054
H -1.2514 -0.6984 0.0235
N -0.2773 0.4604 -1.3173
H 1.8923 -1.1146 -0.3302
C -0.1434 -2.6541 -3.9274
C -0.6294 1.0148 1.1140
H -0.3160 3.0767 0.6348
C 3.2240 -2.0697 2.1565
N 0.5458 -1.5520 -4.2490
N -1.3191 0.3090 2.3082
C -2.4302 2.8294 0.9700
H -3.8659 2.5724 -0.6207
H 2.9102 -0.1372 3.1666
C 1.3592 -0.6040 1.6842
H 0.0444 2.5042 -1.0826
H 3.4132 -0.0150 1.4813
C 1.4333 -1.6071 0.5319
H -0.7255 2.7833 2.3025
H 1.1408 1.4572 2.1901
O -1.1012 0.7840 3.4120
C 2.8062 -0.5951 2.1831
C 0.8730 0.8036 1.3571
H 0.7379 -1.0304 2.4799
H 1.2889 1.6841 -2.0053
H -3.2918 0.3451 0.2008
H -0.0995 -3.4875 -4.6133
H -0.2843 2.0273 -2.7439
H -2.2312 2.8562 -1.1760
N -0.9601 -1.6928 -1.9047
H -1.4537 -3.5965 -2.5081
H 0.4640 -1.9843 0.2131
C 0.2146 1.7306 -1.8167
C -0.9764 2.5000 1.2825
H 1.4052 1.1704 0.4769
H 1.0462 0.3456 -3.6807
C -2.6139 0.8297 -0.5047
C -0.2628 -0.5934 -2.2029
H 3.0200 -2.5302 3.1227
H 2.9506 -3.1536 0.2571
H -2.5825 3.9050 1.0609
C 2.3505 -2.7234 1.0570
H -3.0772 2.3566 1.7150
H -2.8656 0.4471 -1.4942
H 1.7554 -3.5328 1.4779
C -0.8874 -2.7105 -2.7642
SMILES: CN(c1cnccn1)[C@@H]1CCCC[C@@]1(CC1CCCC1)[N+](=O)[O-]

49
C17H26N4O2
H -2.0218 -1.1053 -2.9614
H 1.2618 -2.2657 -4.2378
H -0.7880 -0.3987 1.8386
C 1.2890 -0.6259 -2.8450
H 0.6913 3.0298 2.8234
C 0.1828 0.0745 1.6894
H 2.0927 0.0023 2.7390
C 0.8263 -2.0868 0.5875
H 1.6854 -0.7425 -4.9973
C -1.7108 3.3145 1.5107
H 0.6799 0.2303 3.7634
O 3.0567 -0.6547 0.1900
N -0.0998 1.4984 1.6088
H -4.3965 0.7471 1.1347
H -0.2007 -2.4645 0.5891
H 2.1847 -1.0350 -2.3773
C -1.3945 1.9305 1.4912
H -0.6074 -0.1562 -5.2313
N 2.0527 0.0252 0.0310
C 1.0459 -1.1963 -4.2425
H -0.9417 4.0647 1.6150
C -1.0745 -0.6002 -3.1481
C -0.4570 -0.9618 -4.5146
H -1.2611 -0.5026 -0.4269
C -0.0084 -0.9610 -2.1064
H 1.3232 -2.5269 -0.2757
N -2.9513 3.7554 1.3965
H 1.3866 -3.6115 1.9797
C 1.0530 -0.3007 2.8867
H 1.4045 0.4603 -2.8884
C -0.2603 -0.2511 -0.7832
H -4.9338 3.1916 1.1683
H -0.9199 -1.8520 -4.9374
H -0.0399 -2.0449 -1.9538
H -0.2493 0.8278 -0.9429
H 1.0446 3.1884 1.0879
H -1.2651 0.4742 -3.0920
C -3.6159 1.4890 1.2437
C -3.9179 2.8367 1.2626
H -0.0382 -2.1017 3.2952
H 1.8784 1.9832 2.0419
H 1.5796 -2.0866 3.9786
N -2.3688 1.0254 1.3529
C 1.5254 -2.5349 1.8704
C 0.9974 -1.8088 3.0997
O 2.0692 1.1783 -0.3734
C 0.6902 -0.5762 0.3715
H 2.5948 -2.3561 1.7798
C 0.9266 2.4812 1.9080
SMILES: CN(c1cnccn1)[C@@H]1CCCC[C@]1(CC1CCCC1)[N+](=O)[O-]

38
C15H14N6O2S
C 4.9010 1.6725 -2.1908
C 1.7927 -1.3349 0.1137
C 4.4769 2.2984 -1.0359
H 3.7128 -2.2317 0.7797
C -5.0002 0.8159 0.6597
N 2.0647 0.0476 0.2052
N 4.3943 0.4866 -2.5654
N 2.2406 -3.6090 0.3074
H 4.8871 3.2545 -0.7392
C 0.5854 -1.8486 -0.2934
N -5.2182 1.2533 -0.5713
O -4.5127 0.3034 3.2830
C 3.4800 -0.0475 -1.7770
C -3.8438 0.1152 1.0533
C -1.5779 -0.7857 0.4093
H -5.0938 -0.3735 3.6396
C -3.1062 0.3523 -1.2178
C -2.8541 -0.1146 0.0776
H 5.6498 2.1157 -2.8308
H -1.1449 -1.6016 -1.5260
H -2.3814 0.2095 -2.0049
S 0.6786 -3.5447 -0.2158
H -4.4869 1.3843 -2.4961
H -5.7614 1.0257 1.3949
H 1.4686 1.7435 1.2824
N -3.7365 -0.3967 2.3338
H 0.9142 0.1751 1.9182
C -0.6102 -1.0785 -0.7323
H -0.2744 -0.1229 -1.1444
C 3.0501 0.5936 -0.5913
H 2.5983 0.7040 2.1493
C -4.2816 1.0186 -1.5000
H -2.7835 -0.4903 2.6584
N 3.5537 1.7689 -0.2238
O -1.2850 -1.0853 1.5545
C 1.7455 0.7095 1.4674
H 3.0628 -1.0004 -2.0740
C 2.6959 -2.3822 0.4428
SMILES: CN(c1cnccn1)c1cnsc1CC(=O)c1ccncc1NO

40
C13H17N9S
H -1.1022 -2.5896 -1.9898
H -3.2706 4.2472 2.5138
N 0.5899 -1.2790 0.7494
C -2.2827 3.9553 2.8662
C -0.4234 -0.1154 2.3072
H 3.4249 -3.5768 -1.8940
H -0.1223 2.8002 -2.2614
H -2.3818 3.3599 3.7657
H -0.3322 1.0861 0.5198
H 1.9926 -4.5762 -3.4562
H 2.4737 -1.5332 -1.0621
H -0.8478 5.1362 -2.8107
N -1.6105 3.1346 1.8642
N -0.5887 0.9630 1.4872
N 0.1808 -1.3160 1.9331
C 2.7951 -3.6812 -1.0115
N -1.6030 5.4868 -0.9132
C -1.0052 4.7136 -1.8295
C 1.1268 -4.2529 -2.8813
C 2.5556 -2.3317 -0.3250
H -1.6961 4.8464 3.0860
N -1.4320 1.3903 3.4743
H 1.2575 -5.2380 -0.9687
N -0.7932 2.8874 -0.3171
C -1.7942 4.9657 0.2858
C -1.3899 3.6475 0.6015
C 1.3967 -4.2380 -1.3797
C -1.2222 1.8692 2.2616
C 1.1990 -2.5300 0.3343
C 0.3763 -3.2490 -0.7448
N -0.1437 -2.3388 -1.7879
N -0.9179 0.1154 3.4938
C -0.6062 3.4273 -1.5249
H -0.4759 -3.7574 -0.2949
H 0.2690 -4.8766 -3.1351
H 1.2830 -3.1969 1.1981
H -2.2747 5.5975 1.0168
S 0.7664 -2.5172 -3.2332
H 3.3328 -2.0695 0.3906
H 3.2963 -4.3664 -0.3281
SMILES: CN(c1cnccn1)c1nnc(/N=N/[C@@H]2CC[C@@H]3CSN[C@@H]32)[nH]1

40
C13H17N9S
N 0.9078 -2.4853 0.2228
H -2.1785 3.4591 3.6751
C 1.2313 -3.3212 -0.7652
N -2.9076 1.7607 0.8837
C -1.8823 2.4988 3.2560
C 1.5452 -3.7894 -3.1546
C 1.6301 -4.6476 -0.4770
C 1.3736 -4.2560 1.7460
C 0.1639 3.8405 0.3041
H -1.4526 1.8757 4.0357
N -0.5244 1.7258 -0.7577
H 1.4287 -4.6259 2.7590
N -0.4633 1.6291 -2.0043
C 0.7402 -1.6246 -2.4450
C -0.9917 2.6606 2.0427
H 0.1804 4.8521 -0.0953
H 0.9091 3.7186 2.3768
H 0.8764 -4.6486 -3.1782
H -0.5036 4.7512 2.1800
H -1.4676 3.5424 -1.1738
N 0.6443 -1.2271 -3.7009
N 0.3572 -0.6454 -1.5973
H 1.4593 -3.2433 -4.0860
N 1.6993 -5.1037 0.7607
H 0.3482 -0.7195 -0.5920
H -2.4157 0.8988 0.6661
H 1.1057 3.3695 0.0253
H -2.4960 3.7792 1.0166
C -1.0126 3.0341 -0.3255
C -1.9431 2.8460 0.8649
H -0.4552 1.7233 1.8653
H 2.5714 -4.1285 -3.0255
N 0.1759 0.0630 -3.6756
C 0.0117 0.3888 -2.4208
N 1.1748 -2.8811 -2.0727
C 0.9817 -2.9617 1.4699
S -3.3958 1.6829 2.5511
H 0.7161 -2.2764 2.2632
C -0.0338 3.8249 1.8450
H 1.8911 -5.3397 -1.2626
SMILES: CN(c1cnccn1)c1nnc(/N=N/[C@@H]2CC[C@H]3CSN[C@@H]32)[nH]1

40
C13H17N9S
S 4.8371 -0.8207 3.1200
N -2.7547 -0.1785 -0.3260
C 3.1451 0.3835 1.5210
C -4.7701 -1.1143 0.5319
H -5.2779 -1.7294 1.2598
C 3.1180 -0.8306 3.6779
N -5.5192 -0.5316 -0.4140
H -0.7928 0.2386 -0.6890
H 4.6788 1.3295 2.4869
C -4.8938 0.2189 -1.3031
N -0.9225 2.0244 -3.2988
H 4.1697 -1.9516 0.4881
H -3.0229 2.5247 -3.7952
H 3.8804 0.2474 -0.5387
H -4.1736 1.1820 -3.8772
H -5.5055 0.6777 -2.0644
C -3.6854 1.8951 -3.2137
H 2.5975 -2.7954 2.0729
H 1.3475 -0.2512 2.5885
H 1.2279 -2.0963 1.2146
N -2.8757 1.2051 -2.2138
C -1.5057 1.3405 -2.3320
C 0.6080 1.2037 -2.0202
C 3.0884 -0.1595 0.0876
N 0.4328 1.9309 -3.0909
H 2.8021 -2.2101 -0.6029
N 1.7790 0.1889 -0.4606
N -0.5893 0.8050 -1.4972
H 2.8918 -1.7779 4.1639
H -4.4363 2.5105 -2.7224
C -3.4920 0.4088 -1.2698
H -2.7950 -1.4068 1.3268
N 4.5408 0.4524 2.0028
H 2.7226 1.3871 1.5669
N 1.8610 0.8817 -1.4996
C -3.4020 -0.9352 0.5659
C 3.1371 -1.6718 0.2824
C 2.2600 -1.9223 1.5155
H 2.9451 -0.0133 4.3792
C 2.3436 -0.6397 2.3768
SMILES: CN(c1cnccn1)c1nnc(/N=N/[C@@H]2CC[C@H]3CSN[C@H]32)[nH]1